Computed proton affinities (gas phase, 298.15 K, machine-learned potential, ±2 kJ/mol)

**CSc1cccc(NC(=O)CBr)c1**

{"ion_formed": "CSc1cccc(NC(=[OH+])CBr)c1", "atom": "O", "proton_affinity_kj_per_mol": 873.9}
{"ion_formed": "C[SH+]c1cccc(NC(=O)CBr)c1", "atom": "S", "proton_affinity_kj_per_mol": 850.4}

**CSc1cccc(NC(=O)CC#N)c1**

{"ion_formed": "CSc1cccc(NC(=[OH+])CC#N)c1", "atom": "O", "proton_affinity_kj_per_mol": 858.3}
{"ion_formed": "C[SH+]c1cccc(NC(=O)CC#N)c1", "atom": "S", "proton_affinity_kj_per_mol": 842.8}
{"ion_formed": "CSc1cccc(NC(=O)CC#[NH+])c1", "atom": "N", "proton_affinity_kj_per_mol": 786.0}